**Conformers, computed (gas phase, atoms numbered as in the SMILES, hydrogens last, ±0.4 kJ/mol)**

CC(=O)C/C=N/CCl

conformer  shape                                                   energy above the lowest (kJ/mol)
1          C1-C2-C4-C5 172°; C2-C4-C5-N6 -126°; C5-N6-C7-Cl8 116°  0.0
2          C1-C2-C4-C5 -84°; C2-C4-C5-N6 104°; C5-N6-C7-Cl8 113°   0.8

16
CC(=O)C/C=N/CCl conformer 1, 0.0 kJ/mol
C -1.75 -0.95 -2.20
C -0.61 -0.91 -1.22
O 0.03 -1.90 -0.94
C -0.31 0.44 -0.60
C 0.71 0.35 0.49
N 0.46 0.81 1.65
C 1.50 0.65 2.62
Cl 2.11 2.25 3.11
H -1.81 -1.93 -2.66
H -2.68 -0.73 -1.68
H -1.61 -0.19 -2.97
H -1.22 0.90 -0.22
H 0.07 1.08 -1.40
H 1.65 -0.14 0.25
H 1.10 0.18 3.51
H 2.36 0.09 2.25

16
CC(=O)C/C=N/CCl conformer 2, 0.8 kJ/mol
C 1.64 1.36 0.78
C 0.19 1.37 1.18
O -0.45 2.38 1.34
C -0.46 -0.00 1.35
C -0.91 -0.46 -0.00
N -0.26 -1.35 -0.64
C -0.76 -1.67 -1.96
Cl 0.44 -1.14 -3.17
H 1.96 2.36 0.51
H 2.24 0.99 1.61
H 1.79 0.66 -0.05
H -1.32 0.11 2.01
H 0.25 -0.72 1.74
H -1.79 0.03 -0.43
H -0.84 -2.74 -2.06
H -1.70 -1.18 -2.20

CC(=O)C/C=N\CCl

conformer  shape                                                    energy above the lowest (kJ/mol)
1          C1-C2-C4-C5 115°; C2-C4-C5-N6 -128°; C5-N6-C7-Cl8 75°    0.0
2          C1-C2-C4-C5 -142°; C2-C4-C5-N6 117°; C5-N6-C7-Cl8 -69°   0.8
3          C1-C2-C4-C5 -174°; C2-C4-C5-N6 -155°; C5-N6-C7-Cl8 -67°  0.9
4          C1-C2-C4-C5 173°; C2-C4-C5-N6 113°; C5-N6-C7-Cl8 76°     3.3

16
CC(=O)C/C=N\CCl conformer 1, 0.0 kJ/mol
C -1.62 0.88 1.37
C -0.24 1.32 0.96
O 0.10 2.48 0.93
C 0.74 0.23 0.53
C 1.06 0.43 -0.93
N 1.00 -0.42 -1.88
C 0.62 -1.77 -1.58
Cl -1.14 -1.92 -1.28
H -2.23 1.74 1.61
H -2.07 0.31 0.56
H -1.54 0.22 2.23
H 1.65 0.40 1.10
H 0.34 -0.76 0.74
H 1.38 1.43 -1.19
H 1.12 -2.18 -0.71
H 0.82 -2.40 -2.45

16
CC(=O)C/C=N\CCl conformer 2, 0.8 kJ/mol
C -0.12 -0.78 -2.22
C 0.29 -1.24 -0.86
O 1.17 -2.05 -0.67
C -0.50 -0.66 0.32
C 0.41 -0.40 1.49
N 0.70 0.71 2.03
C 0.08 1.91 1.53
Cl 0.68 2.36 -0.10
H 0.07 0.29 -2.30
H -1.19 -0.92 -2.36
H 0.44 -1.32 -2.98
H -1.05 0.23 -0.00
H -1.23 -1.42 0.60
H 0.89 -1.28 1.90
H -1.00 1.84 1.46
H 0.36 2.75 2.17

16
CC(=O)C/C=N\CCl conformer 3, 0.9 kJ/mol
C -1.53 1.58 1.53
C -0.81 0.26 1.38
O -0.70 -0.52 2.30
C -0.24 -0.03 0.01
C 0.32 -1.41 -0.11
N 1.22 -1.82 -0.91
C 1.86 -0.88 -1.80
Cl 0.74 -0.20 -3.04
H -1.80 1.74 2.57
H -2.43 1.57 0.91
H -0.90 2.40 1.18
H -1.03 0.11 -0.74
H 0.50 0.74 -0.23
H -0.10 -2.15 0.56
H 2.63 -1.38 -2.36
H 2.27 -0.02 -1.26

16
CC(=O)C/C=N\CCl conformer 4, 3.3 kJ/mol
C -1.08 -0.55 2.28
C -0.81 0.36 1.11
O -0.83 1.56 1.21
C -0.50 -0.33 -0.21
C -0.40 0.65 -1.34
N 0.62 0.98 -2.02
C 1.89 0.42 -1.66
Cl 2.05 -1.29 -2.18
H -1.23 0.04 3.18
H -1.98 -1.15 2.09
H -0.26 -1.25 2.42
H 0.40 -0.93 -0.09
H -1.30 -1.04 -0.42
H -1.33 1.14 -1.61
H 2.08 0.43 -0.58
H 2.68 0.95 -2.18

CC(=O)C/C=N/CN

conformer  shape                                                                    energy above the lowest (kJ/mol)
1          C1-C2-C4-C5 -170°; C2-C4-C5-N6 124°; C5-N6-C7-N8 123°; N6-C7-N8-H17 57°  0.0
2          C1-C2-C4-C5 85°; C2-C4-C5-N6 -103°; C5-N6-C7-N8 125°; N6-C7-N8-H17 56°   1.0

18
CC(=O)C/C=N/CN conformer 1, 0.0 kJ/mol
C 1.57 2.73 1.00
C 0.72 1.83 0.14
O 0.73 1.89 -1.07
C -0.16 0.84 0.88
C -0.79 -0.16 -0.04
N -0.63 -1.41 0.15
C -1.27 -2.30 -0.82
N -0.33 -3.19 -1.47
H 2.06 3.47 0.38
H 0.96 3.21 1.76
H 2.31 2.13 1.52
H -0.93 1.42 1.39
H 0.42 0.32 1.64
H -1.38 0.23 -0.87
H -1.99 -2.90 -0.27
H -1.80 -1.73 -1.58
H 0.17 -3.73 -0.77
H 0.36 -2.65 -1.97

18
CC(=O)C/C=N/CN conformer 2, 1.0 kJ/mol
C 1.27 1.58 1.79
C -0.12 1.86 1.29
O -1.01 2.26 2.01
C -0.38 1.54 -0.18
C -0.73 0.09 -0.29
N 0.11 -0.77 -0.71
C -0.33 -2.16 -0.75
N -0.18 -2.76 -2.05
H 1.61 0.61 1.43
H 1.30 1.63 2.87
H 1.95 2.33 1.37
H 0.51 1.74 -0.77
H -1.21 2.16 -0.51
H -1.73 -0.20 0.04
H 0.28 -2.71 -0.03
H -1.38 -2.25 -0.44
H 0.78 -2.69 -2.34
H -0.73 -2.26 -2.73

CC(=O)C/C=N\CO

conformer  shape                                                                                                 energy above the lowest (kJ/mol)
1          C1-C2-C4-C5 95°; C2-C4-C5-N6 80°; C5-N6-C7-O8 7°; N6-C7-O8-H17 -72°; hydrogen bond O8-H···O3 1.89 Å   0.0
2          C1-C2-C4-C5 159°; C2-C4-C5-N6 -90°; C5-N6-C7-O8 51°; N6-C7-O8-H17 59°                                 7.2
3          C1-C2-C4-C5 -177°; C2-C4-C5-N6 180°; C5-N6-C7-O8 -178°; N6-C7-O8-H17 -9°                              7.6
4          C1-C2-C4-C5 94°; C2-C4-C5-N6 95°; C5-N6-C7-O8 -82°; N6-C7-O8-H17 68°; hydrogen bond O8-H···O3 1.93 Å  9.1
5          C1-C2-C4-C5 83°; C2-C4-C5-N6 -113°; C5-N6-C7-O8 165°; N6-C7-O8-H17 32°                                9.4

17
CC(=O)C/C=N\CO conformer 1, 0.0 kJ/mol
C -1.10 1.25 1.91
C -0.85 0.17 0.89
O -0.78 -1.00 1.21
C -0.65 0.61 -0.55
C 0.84 0.74 -0.82
N 1.71 -0.14 -1.07
C 1.46 -1.56 -1.21
O 0.14 -2.04 -1.22
H -2.05 1.74 1.68
H -1.13 0.83 2.91
H -0.32 2.01 1.83
H -1.12 1.58 -0.70
H -1.10 -0.13 -1.21
H 1.22 1.76 -0.74
H 1.89 -1.84 -2.17
H 2.05 -2.03 -0.43
H -0.21 -1.96 -0.32

17
CC(=O)C/C=N\CO conformer 2, 7.2 kJ/mol
C -0.78 1.59 1.55
C -1.11 0.43 0.65
O -1.77 -0.52 1.02
C -0.58 0.52 -0.77
C -0.50 -0.82 -1.44
N 0.48 -1.62 -1.44
C 1.67 -1.26 -0.69
O 1.41 -0.86 0.65
H -1.36 1.53 2.47
H -0.97 2.54 1.05
H 0.28 1.54 1.78
H -1.26 1.17 -1.32
H 0.39 1.02 -0.75
H -1.38 -1.13 -1.99
H 2.17 -0.41 -1.16
H 2.34 -2.11 -0.70
H 0.98 -1.60 1.09

17
CC(=O)C/C=N\CO conformer 3, 7.6 kJ/mol
C 0.00 -2.72 1.14
C 0.82 -1.66 0.45
O 1.98 -1.83 0.16
C 0.09 -0.36 0.15
C 0.92 0.64 -0.61
N 0.53 1.79 -0.99
C -0.82 2.21 -0.66
O -1.05 3.48 -1.20
H 0.64 -3.56 1.40
H -0.48 -2.31 2.03
H -0.79 -3.05 0.48
H -0.24 0.07 1.09
H -0.83 -0.59 -0.40
H 1.93 0.34 -0.86
H -0.95 2.23 0.42
H -1.55 1.51 -1.09
H -0.20 3.79 -1.52

17
CC(=O)C/C=N\CO conformer 4, 9.1 kJ/mol
C -1.62 -2.00 0.03
C -0.37 -1.20 0.27
O 0.21 -1.21 1.34
C 0.14 -0.33 -0.87
C -0.41 1.07 -0.71
N 0.13 2.07 -0.16
C 1.47 1.93 0.42
O 1.44 1.36 1.69
H -2.41 -1.34 -0.33
H -1.93 -2.49 0.94
H -1.43 -2.73 -0.75
H 1.22 -0.34 -0.83
H -0.20 -0.74 -1.82
H -1.42 1.22 -1.11
H 1.88 2.92 0.53
H 2.12 1.36 -0.26
H 1.16 0.44 1.63

CC(=O)C/N=C/CBr

conformer  shape                                                  energy above the lowest (kJ/mol)
1          C1-C2-C4-N5 27°; C2-C4-N5-C6 129°; N5-C6-C7-Br8 121°   0.0
2          C1-C2-C4-N5 31°; C2-C4-N5-C6 129°; N5-C6-C7-Br8 -118°  0.3
3          C1-C2-C4-N5 156°; C2-C4-N5-C6 78°; N5-C6-C7-Br8 -120°  2.4

16
CC(=O)C/N=C/CBr conformer 1, 0.0 kJ/mol
C -2.01 0.81 1.00
C -1.94 0.32 -0.42
O -2.91 -0.08 -1.02
C -0.59 0.38 -1.12
N 0.52 0.32 -0.19
C 1.42 -0.55 -0.43
C 2.59 -0.68 0.47
Br 2.64 -2.49 1.19
H -1.55 1.79 1.09
H -3.04 0.83 1.33
H -1.43 0.14 1.64
H -0.57 -0.39 -1.89
H -0.56 1.36 -1.61
H 1.37 -1.23 -1.29
H 2.51 0.00 1.31
H 3.53 -0.55 -0.05

16
CC(=O)C/N=C/CBr conformer 2, 0.3 kJ/mol
C 0.36 0.28 2.41
C 0.36 1.41 1.41
O 0.15 2.56 1.72
C 0.69 1.06 -0.04
N 0.25 -0.27 -0.39
C -0.45 -0.38 -1.44
C -0.94 -1.72 -1.88
Br -0.18 -2.12 -3.63
H 1.24 -0.34 2.29
H 0.30 0.69 3.41
H -0.50 -0.36 2.22
H 0.28 1.85 -0.68
H 1.78 1.09 -0.11
H -0.72 0.47 -2.07
H -0.61 -2.49 -1.20
H -2.02 -1.73 -2.02

16
CC(=O)C/N=C/CBr conformer 3, 2.4 kJ/mol
C -0.17 -1.85 -2.23
C 0.21 -0.80 -1.22
O 1.18 -0.10 -1.34
C -0.75 -0.65 -0.04
N -0.10 -0.08 1.11
C 0.09 1.17 1.08
C 0.83 1.84 2.18
Br -0.32 3.16 3.03
H -1.23 -1.78 -2.47
H 0.43 -1.74 -3.13
H 0.00 -2.84 -1.80
H -1.57 -0.03 -0.41
H -1.16 -1.63 0.21
H -0.28 1.81 0.28
H 1.12 1.12 2.94
H 1.69 2.39 1.81

CC(=O)C/N=C/CC(C)(C)C

conformer  shape                                                                   energy above the lowest (kJ/mol)
1          C1-C2-C4-N5 27°; C2-C4-N5-C6 124°; N5-C6-C7-C8 112°; C6-C7-C8-C9 61°    0.0
2          C1-C2-C4-N5 -31°; C2-C4-N5-C6 -127°; N5-C6-C7-C8 109°; C6-C7-C8-C9 57°  1.0